Calculated positions (Å), relaxed positions (Å), forces (eV/Å, ±0.009) and work on the way back, half of force times distance (eV), distorted molecules. Atoms in the order of the SMILES, hydrogens last

# O=C(CF)C1CC1

atom x y z x0 y0 z0 Fx Fy Fz work
O1 -1.76 0.18 0.62 -1.71 0.25 0.59 2.66 -1.36 -1.91 0.05
C2 -0.80 -0.01 -0.24 -0.86 0.18 -0.27 -11.05 3.63 1.48 0.65
C3 -1.29 0.45 -1.67 -1.29 0.39 -1.71 -8.99 -2.91 7.49 -0.06
F4 -0.38 0.34 -2.39 -0.24 0.30 -2.60 10.57 -1.37 -9.76 1.79
C5 0.45 -0.07 0.18 0.56 -0.10 0.02 8.58 -2.64 -7.65 1.12
C6 0.98 -0.83 1.33 0.84 -1.02 1.19 -3.27 -8.61 0.69 1.00
C7 1.02 0.54 1.26 1.09 0.44 1.34 5.22 6.38 6.79 0.14
H8 -2.21 -0.29 -2.00 -2.03 -0.37 -1.97 1.68 1.86 0.98 0.09
H9 -1.57 1.47 -1.66 -1.74 1.38 -1.80 -1.26 1.18 0.86 -0.01
H10 1.30 -0.29 -0.85 1.24 -0.14 -0.82 -2.63 1.17 2.88 0.21
H11 1.62 -1.83 1.12 1.68 -1.68 1.10 -0.48 3.30 0.56 0.23
H12 0.01 -1.22 1.67 -0.04 -1.41 1.68 0.54 -0.13 1.04 0.00
H13 2.20 0.71 1.39 2.11 0.79 1.34 -2.73 1.08 -1.28 0.20
H14 0.41 1.18 2.07 0.38 1.01 1.92 1.18 -1.57 -2.17 0.28

Sum of the work: 5.69 eV. Energy above the relaxed shape: 5.58 eV

# N#CCC[C@H](C(=O)O)c1ccc(N)cc1

atom x y z x0 y0 z0 Fx Fy Fz work
N1 -2.51 -0.08 3.30 -2.36 -0.02 3.26 4.50 -3.49 -3.19 0.30
C2 -1.64 -0.74 2.74 -1.59 -0.72 2.77 -2.45 2.39 3.08 0.01
C3 -0.51 -1.64 2.13 -0.63 -1.59 2.09 -6.28 2.69 -2.57 0.50
C4 -1.06 -1.89 0.64 -1.09 -1.98 0.69 -0.48 -6.42 1.66 0.34
C5 -1.53 -0.82 -0.24 -1.36 -0.76 -0.19 4.56 5.83 5.35 0.70
C6 -1.78 -0.97 -1.55 -1.78 -1.20 -1.57 10.28 -17.39 0.71 1.99
O7 -1.42 -1.98 -2.21 -1.45 -2.23 -2.10 1.66 -1.11 1.19 0.18
O8 -2.44 -0.29 -2.10 -2.55 -0.28 -2.18 -14.40 16.29 -11.02 1.31
C9 -0.15 0.08 -0.16 -0.15 0.15 -0.30 -0.59 2.77 -1.43 0.20
C10 -0.28 1.37 0.34 -0.15 1.41 0.29 3.71 -0.98 -1.21 0.25
C11 1.04 2.18 0.12 0.98 2.22 0.23 -9.10 1.87 4.62 0.56
C12 2.14 1.82 -0.38 2.13 1.80 -0.43 3.69 -1.95 -2.49 0.06
N13 3.30 2.57 -0.38 3.28 2.59 -0.45 -2.51 5.55 3.53 -0.04
C14 2.10 0.54 -0.96 2.13 0.53 -1.03 8.29 2.99 -2.77 0.21
C15 1.12 -0.20 -0.91 1.01 -0.28 -0.96 -10.56 -9.30 0.59 0.94
H16 -0.50 -2.53 2.62 -0.48 -2.48 2.70 0.03 -2.42 1.35 -0.01
H17 0.38 -1.17 2.11 0.33 -1.06 2.04 2.79 1.74 0.11 0.02
H18 -2.01 -2.54 0.68 -2.00 -2.58 0.76 1.38 0.19 0.76 0.03
H19 -0.23 -2.71 0.29 -0.33 -2.60 0.23 -2.02 2.54 -0.35 0.25
H20 -2.33 -0.05 0.05 -2.18 -0.17 0.23 1.00 -1.50 1.06 0.26
H21 -2.69 -0.47 -3.08 -2.72 -0.61 -3.07 1.34 -0.23 2.65 0.01
H22 -1.15 1.72 0.94 -1.03 1.76 0.81 0.89 0.09 -0.70 0.10
H23 0.82 3.13 0.58 0.96 3.20 0.70 0.83 0.74 0.01 0.08
H24 3.01 3.70 -0.26 3.10 3.57 -0.34 1.08 -4.15 -0.17 0.33
H25 3.88 2.56 -1.12 3.90 2.40 -1.22 2.00 -0.71 -3.10 0.23
H26 2.92 0.18 -1.68 3.01 0.18 -1.54 -0.65 0.81 1.36 0.07
H27 0.98 -1.33 -1.42 1.02 -1.25 -1.43 1.01 3.16 0.96 0.14

Sum of the work: 9.02 eV. Energy above the relaxed shape: 8.44 eV

# CC(=O)O/C=C/C(=O)CC(F)(F)F

atom x y z x0 y0 z0 Fx Fy Fz work
C1 1.73 -0.60 -3.57 1.74 -0.61 -3.57 1.61 0.22 -0.32 0.01
C2 0.77 -0.66 -2.45 0.74 -0.70 -2.46 -3.04 -3.43 -0.37 0.12
O3 -0.12 -1.54 -2.31 -0.12 -1.52 -2.32 2.61 2.52 -0.31 0.03
O4 0.96 0.32 -1.59 0.95 0.33 -1.57 -0.60 0.87 1.85 0.03
C5 0.13 0.34 -0.44 0.15 0.34 -0.46 0.67 -1.72 -2.36 0.03
C6 0.23 1.34 0.37 0.24 1.36 0.40 -0.01 2.39 2.59 0.06
C7 -0.58 1.45 1.63 -0.57 1.46 1.62 0.36 1.59 0.14 0.01
O8 -0.49 2.44 2.38 -0.47 2.43 2.34 0.07 -1.67 -1.37 0.04
C9 -1.57 0.37 1.97 -1.56 0.36 1.99 -0.27 -0.41 1.89 0.02
C10 -0.93 -0.76 2.79 -0.93 -0.75 2.79 0.88 1.41 -0.16 0.01
F11 0.03 -1.39 2.10 -0.01 -1.42 2.08 -0.41 -0.43 -0.19 0.02
F12 -1.85 -1.62 3.20 -1.85 -1.64 3.16 -0.13 -0.47 -0.02 0.01
F13 -0.30 -0.28 3.88 -0.33 -0.30 3.89 -0.43 -0.02 0.01 0.01
H14 1.76 0.42 -4.01 1.75 0.39 -3.98 -0.11 -0.63 0.26 0.01
H15 2.78 -0.81 -3.19 2.73 -0.82 -3.17 -1.21 0.21 -0.37 0.03
H16 1.49 -1.34 -4.34 1.49 -1.34 -4.33 -0.05 0.21 0.25 0.00
H17 -0.50 -0.51 -0.32 -0.51 -0.51 -0.36 -0.10 -0.26 -0.23 0.01
H18 0.92 2.16 0.22 0.92 2.18 0.22 -0.07 -0.09 -0.11 0.00
H19 -2.04 -0.11 1.13 -2.03 -0.09 1.12 -0.26 0.02 -0.44 0.00
H20 -2.33 0.82 2.66 -2.32 0.82 2.62 0.48 -0.31 -0.77 0.02

Sum of the work: 0.43 eV. Energy above the relaxed shape: 0.43 eV

# CS(=O)(=O)/C=C/C=C/F

atom x y z x0 y0 z0 Fx Fy Fz work
C1 -2.37 -0.70 -1.41 -2.20 -0.76 -1.54 6.19 -2.29 -3.25 0.81
S2 -1.72 -0.75 0.16 -1.72 -0.75 0.16 -0.64 0.25 1.29 0.00
O3 -2.83 -0.27 0.92 -2.83 -0.27 0.92 0.02 0.12 0.90 0.00
O4 -1.12 -2.02 0.46 -1.12 -2.02 0.46 -0.05 0.14 -0.30 0.00
C5 -0.47 0.48 0.22 -0.47 0.48 0.22 -0.01 -0.03 -0.23 0.00
C6 0.80 0.13 0.49 0.80 0.13 0.49 0.03 -0.06 0.01 0.00
C7 1.88 1.07 0.63 1.88 1.07 0.63 -0.06 0.01 0.02 0.00
C8 3.11 0.65 0.90 3.11 0.65 0.90 0.04 -0.02 0.01 0.00
F9 4.13 1.49 1.04 4.13 1.49 1.04 0.00 0.00 0.00 0.00
H10 -1.35 -1.07 -2.14 -1.35 -1.07 -2.14 -2.65 0.98 1.87 0.00
H11 -2.55 0.23 -1.82 -2.55 0.23 -1.82 -1.02 2.12 -0.35 0.00
H12 -3.01 -1.48 -1.61 -3.01 -1.48 -1.61 -1.84 -1.24 0.05 0.00
H13 -0.80 1.50 0.10 -0.80 1.50 0.10 -0.01 -0.03 0.01 0.00
H14 1.01 -0.93 0.62 1.01 -0.93 0.62 0.00 0.03 -0.02 0.00
H15 1.70 2.13 0.51 1.70 2.13 0.51 0.01 0.00 0.00 0.00
H16 3.40 -0.39 1.04 3.40 -0.39 1.04 -0.01 0.01 0.00 0.00

Sum of the work: 0.81 eV. Energy above the relaxed shape: 0.95 eV

# O=[N+]([O-])[C@H](B(O)O)c1ccccc1

atom x y z x0 y0 z0 Fx Fy Fz work
O1 2.55 -1.06 -0.33 2.46 -1.01 -0.27 -2.79 -2.07 1.63 0.12
N2 1.55 -1.89 -0.03 1.57 -1.82 -0.11 7.62 3.66 -3.65 0.35
O3 1.73 -3.07 -0.15 1.72 -3.04 -0.11 -0.40 -1.90 0.89 -0.01
C4 0.31 -1.34 -0.05 0.15 -1.34 0.05 -5.87 1.60 4.11 0.68
B5 -0.60 -1.81 -1.25 -0.76 -1.88 -1.17 -3.61 3.00 0.95 0.22
O6 -1.84 -1.19 -1.61 -1.81 -1.15 -1.62 1.51 2.94 2.57 0.07
O7 -0.53 -3.01 -1.66 -0.53 -3.09 -1.74 -0.67 -2.86 -2.60 0.22
C8 0.03 0.15 0.33 0.06 0.14 0.31 1.54 0.40 -0.26 0.02
C9 -0.34 0.59 1.63 -0.32 0.60 1.57 1.20 -2.39 -2.49 0.07
C10 -0.34 1.92 1.77 -0.45 1.96 1.82 -2.98 6.36 3.69 0.38
C11 -0.23 3.03 0.77 -0.19 2.87 0.80 3.12 -18.70 -3.89 1.50
C12 0.24 2.47 -0.55 0.19 2.42 -0.46 -2.43 1.37 5.99 0.30
C13 0.30 1.14 -0.68 0.31 1.06 -0.70 0.23 -4.50 -1.19 0.19
H14 -0.16 -1.97 0.87 -0.19 -1.89 0.93 0.29 1.19 -1.95 -0.02
H15 -2.00 -0.29 -1.07 -1.86 -0.29 -1.21 0.72 -3.06 -2.00 0.19
H16 0.20 -3.48 -1.36 0.21 -3.54 -1.33 1.64 -1.21 0.60 0.05
H17 -0.50 -0.17 2.41 -0.52 -0.11 2.36 -0.03 0.74 -0.08 0.02
H18 -0.77 2.33 2.91 -0.75 2.31 2.80 1.51 -1.07 -3.26 0.21
H19 -0.32 3.87 0.98 -0.29 3.93 0.99 -1.39 13.02 3.13 0.39
H20 0.40 3.19 -1.22 0.40 3.13 -1.25 0.79 2.00 -3.09 -0.01
H21 0.55 0.59 -1.64 0.61 0.72 -1.68 -0.01 1.48 0.88 0.08

Sum of the work: 5.03 eV. Energy above the relaxed shape: 4.84 eV